Relaxed molecules: calculated positions (Å); atoms in the order of the SMILES, hydrogens last

CC/C=C\Cc1ccc([N+](=O)[O-])cc1:

atom x y z
C1 -3.362 -1.857 0.151
C2 -2.768 -1.390 -1.177
C3 -2.538 0.089 -1.185
C4 -1.386 0.738 -1.374
C5 -0.040 0.128 -1.638
C6 0.945 0.398 -0.525
C7 0.589 0.158 0.805
C8 1.491 0.375 1.835
C9 2.757 0.843 1.519
N10 3.717 1.080 2.603
O11 3.357 0.827 3.744
O12 4.818 1.515 2.301
C13 3.144 1.099 0.214
C14 2.227 0.871 -0.804
H15 -2.679 -1.655 0.975
H16 -4.298 -1.338 0.360
H17 -3.566 -2.926 0.134
H18 -3.459 -1.646 -1.984
H19 -1.845 -1.932 -1.377
H20 -3.422 0.692 -0.996
H21 -1.396 1.821 -1.319
H22 0.366 0.530 -2.567
H23 -0.129 -0.950 -1.776
H24 -0.408 -0.192 1.030
H25 1.230 0.192 2.866
H26 4.138 1.465 0.014
H27 2.512 1.066 -1.829

C3=C4 Z: C2 and C5 on the same side

C=CC/C=C\[C@@H](C=O)C1CC1:

atom x y z
C1 -2.634 0.972 -0.972
C2 -2.584 1.232 0.334
C3 -1.895 0.377 1.365
C4 -1.480 -0.970 0.857
C5 -0.249 -1.343 0.501
C6 0.994 -0.492 0.529
C7 1.863 -0.983 1.671
O8 2.933 -1.521 1.535
C9 1.722 -0.518 -0.788
C10 2.533 0.673 -1.196
C11 1.235 0.369 -1.896
H12 -2.169 0.089 -1.389
H13 -3.141 1.642 -1.651
H14 -3.058 2.130 0.712
H15 -1.042 0.928 1.766
H16 -2.575 0.242 2.210
H17 -2.280 -1.692 0.738
H18 -0.100 -2.357 0.141
H19 0.716 0.539 0.766
H20 1.425 -0.842 2.677
H21 2.116 -1.486 -1.068
H22 3.453 0.499 -1.731
H23 2.553 1.517 -0.522
H24 1.280 -0.006 -2.907
H25 0.386 1.004 -1.683

C6 [C@@H]: H19, C7, C9 clockwise seen from C5
C4=C5 Z: C3 and C6 on the same side